## Calculated proton affinities of CN(CC1CC1)C(=O)CC(N)=O (gas phase, 298.15 K, from a machine-learned potential, ±0.02 eV)

ion formed: atom, proton affinity (eV)
CN(CC1CC1)C(=[OH+])CC(N)=O: O, 9.873